**Calculated enthalpies of homolysis (isolated molecules, 298.15 K, ±2 kJ/mol)**

C#Cc1ccc(O)s1

bond: radicals formed | enthalpy of homolysis (kJ/mol)
C-C: [C]#C + Oc1cc[c]s1 | 606.3
C-H: [C]#Cc1ccc(O)s1 + [H] | 513.3
C-H: C#Cc1c[c]c(O)s1 + [H] | 488.0
C-H: C#Cc1[c]cc(O)s1 + [H] | 486.0
C-O: C#Cc1cc[c]s1 + [OH] | 463.2
O-H: C#Cc1ccc([O])s1 + [H] | 288.3

CCc1c[nH]c(C#N)n1

C-C: CCc1c[nH][c]n1 + [C]#N | 564.6
C-H: CCc1[c][nH]c(C#N)n1 + [H] | 505.0
C-C: [CH2]C + N#Cc1n[c]c[nH]1 | 459.0
C-H: [CH2]Cc1c[nH]c(C#N)n1 + [H] | 427.3
N-H: CCC1=C[N]C(C#N)=N1 + [H] | 393.4
C-H: C[CH]c1c[nH]c(C#N)n1 + [H] | 373.1
C-C: [CH3] + [CH2]c1c[nH]c(C#N)n1 | 334.7

COc1c(C)cccc1Cc1ccccc1

C-H: COc1c(C)c[c]cc1Cc1ccccc1 + [H] | 472.6
C-H: COc1c(C)cccc1Cc1cc[c]cc1 + [H] | 472.1
C-H: COc1c(C)cccc1Cc1[c]cccc1 + [H] | 472.1
C-H: COc1c(Cc2ccccc2)[c]ccc1C + [H] | 471.2
C-H: COc1c(C)[c]ccc1Cc1ccccc1 + [H] | 470.4
C-H: COc1c(C)cccc1Cc1c[c]ccc1 + [H] | 470.1
C-C: COc1[c]cccc1Cc1ccccc1 + [CH3] | 423.8
C-O: C[O] + Cc1[c]c(Cc2ccccc2)ccc1 | 420.5
C-H: [CH2]Oc1c(C)cccc1Cc1ccccc1 + [H] | 404.9
C-C: [CH2]c1cccc(C)c1OC + [c]1ccccc1 | 382.8
C-H: [CH2]c1cccc(Cc2ccccc2)c1OC + [H] | 374.9
C-C: COc1[c]cccc1C + [CH2]c1ccccc1 | 371.1
C-H: COc1c(C)cccc1[CH]c1ccccc1 + [H] | 350.0
C-O: [CH3] + Cc1cccc(Cc2ccccc2)c1[O] | 248.5